Calculated enthalpies of isomers (gas phase, 298.15 K)

**C9H13NO3 (±0.2 kcal/mol)**

isomer                             relative enthalpy (kcal/mol)
CC(=O)N[C@@H]1C[C@@H](C2CC2)OC1=O  0.8
CC(=O)N[C@@H]1C[C@H](C2CC2)OC1=O   0.0

**C12H11NO3 (±0.3 kcal/mol)**

isomer                                  relative enthalpy (kcal/mol)
C=C(/C=C\C(C)=O)c1ccc([N+](=O)[O-])cc1  5.5
C=C(/C=C/C(C)=O)c1ccc([N+](=O)[O-])cc1  0.0

**C14H19ClN5O2P (±0.3 kcal/mol)**

isomer                                                relative enthalpy (kcal/mol)
Cc1nc([C@@H](O)[P@](C)CNN)c2c(Cl)c(/C=N\O)cc(C)c2n1   2.7
Cc1nc([C@@H](O)[P@@](C)CNN)c2c(Cl)c(/C=N\O)cc(C)c2n1  2.5
Cc1nc([C@@H](O)[P@@](C)CNN)c2c(Cl)c(/C=N/O)cc(C)c2n1  0.5
Cc1nc([C@@H](O)[P@](C)CNN)c2c(Cl)c(/C=N/O)cc(C)c2n1   0.0

**C11H18N2O4 (±0.3 kcal/mol)**

isomer                                           relative enthalpy (kcal/mol)
CC(=O)N[C@@H]1COC[C@@H]2NCC[C@@H]2[C@H]1C(=O)O   4.0
CC(=O)N[C@@H]1COC[C@H]2NCC[C@@H]2[C@@H]1C(=O)O   3.7
CC(=O)N[C@@H]1COC[C@@H]2NCC[C@H]2[C@@H]1C(=O)O   1.5
CC(=O)N[C@@H]1COC[C@@H]2NCC[C@@H]2[C@@H]1C(=O)O  0.0

**C7H9NO (±0.4 kcal/mol)**

isomer            relative enthalpy (kcal/mol)
COCC=C=CCC#N      44.1
N#CCCC=C=CCO      28.8
C=CCC=C=CC(N)=O   22.3
CCC(=O)/C=C/CC#N  1.9
C/C=C/C(=O)CCC#N  0.0

**C6H7Br (±0.17 kcal/mol)**

isomer          relative enthalpy (kcal/mol)
C=C/C=C\C=C\Br  2.0
C=C/C=C\C=C/Br  1.6
C=C/C=C/C=C/Br  0.5
C=C/C=C/C=C\Br  0.0

**C12H20N6 (±0.3 kcal/mol)**

isomer                                  relative enthalpy (kcal/mol)
NN[C@@H]1CN[C@@H]2CCN[C@@]12CCc1ncccn1  14.0
NN[C@@H]1CN[C@H]2CCN[C@@]21CCc1ncccn1   13.3
NN[C@@H]1CN[C@H]2CCN[C@]21CCc1ncccn1    0.6
NN[C@@H]1CN[C@@H]2CCN[C@]12CCc1ncccn1   0.0

**C14H16O3 (±0.3 kcal/mol)**

isomer                             relative enthalpy (kcal/mol)
C=C[C@@H](OC/C=C\C(C)=O)Oc1ccccc1  0.9
C=C[C@@H](OC/C=C/C(C)=O)Oc1ccccc1  0.0